**Computed electron affinities of radicals (gas phase, 298.15 K, ±1.9 kJ/mol)**

| radical | anion | electron affinity (kJ/mol) |
| --- | --- | --- |
| COc1nc([NH])co1 | COc1nc([NH-])co1 | 121 |